# Effects of one substituent, computed (isolated molecules, 298.15 K, ±0.6 kcal/mol)

## Bond dissociation enthalpy

substituent	molecule	product	bond dissociation enthalpy (kcal/mol)
carbamoyl	COC(=O)c1cccc(C(=O)OCC(N)=O)c1	COC(=O)c1cc[c]c(C(=O)OCC(N)=O)c1 + [H]	113.1
aminomethyl	COC(=O)c1cccc(C(=O)OCCN)c1	COC(=O)c1cc[c]c(C(=O)OCCN)c1 + [H]	113.8
hydroxymethyl	COC(=O)c1cccc(C(=O)OCCO)c1	COC(=O)c1cc[c]c(C(=O)OCCO)c1 + [H]	113.9
cyclopropyl	COC(=O)c1cccc(C(=O)OCC2CC2)c1	COC(=O)c1cc[c]c(C(=O)OCC2CC2)c1 + [H]	113.9
tert-butyl	COC(=O)c1cccc(C(=O)OCC(C)(C)C)c1	COC(=O)c1cc[c]c(C(=O)OCC(C)(C)C)c1 + [H]	113.9
ethyl	CCCOC(=O)c1cccc(C(=O)OC)c1	CCCOC(=O)c1[c]ccc(C(=O)OC)c1 + [H]	113.9
methyl	CCOC(=O)c1cccc(C(=O)OC)c1	CCOC(=O)c1[c]ccc(C(=O)OC)c1 + [H]	114.0
formyl	COC(=O)c1cccc(C(=O)OCC=O)c1	COC(=O)c1cc[c]c(C(=O)OCC=O)c1 + [H]	114.0
isopropyl	COC(=O)c1cccc(C(=O)OCC(C)C)c1	COC(=O)c1cc[c]c(C(=O)OCC(C)C)c1 + [H]	114.0
fluoro	COC(=O)c1cccc(C(=O)OCF)c1	COC(=O)c1cc[c]c(C(=O)OCF)c1 + [H]	114.0
bromo	COC(=O)c1cccc(C(=O)OCBr)c1	COC(=O)c1cc[c]c(C(=O)OCBr)c1 + [H]	114.1
hydroxy	COC(=O)c1cccc(C(=O)OCO)c1	COC(=O)c1cc[c]c(C(=O)OCO)c1 + [H]	114.1
ethynyl	C#CCOC(=O)c1cccc(C(=O)OC)c1	C#CCOC(=O)c1[c]ccc(C(=O)OC)c1 + [H]	114.2
dimethylamino	COC(=O)c1cccc(C(=O)OCN(C)C)c1	COC(=O)c1cc[c]c(C(=O)OCN(C)C)c1 + [H]	114.2
acetamido	COC(=O)c1cccc(C(=O)OCNC(C)=O)c1	COC(=O)c1cc[c]c(C(=O)OCNC(C)=O)c1 + [H]	114.2
methylthio	COC(=O)c1cccc(C(=O)OCSC)c1	COC(=O)c1cc[c]c(C(=O)OCSC)c1 + [H]	114.3
acetoxy	COC(=O)c1cccc(C(=O)OCOC(C)=O)c1	COC(=O)c1cc[c]c(C(=O)OCOC(C)=O)c1 + [H]	114.3
nitro	COC(=O)c1cccc(C(=O)OC[N+](=O)[O-])c1	COC(=O)c1cc[c]c(C(=O)OC[N+](=O)[O-])c1 + [H]	114.5
methylsulfonyl	COC(=O)c1cccc(C(=O)OCS(C)(=O)=O)c1	COC(=O)c1cc[c]c(C(=O)OCS(C)(=O)=O)c1 + [H]	114.7
amino	COC(=O)c1cccc(C(=O)OCN)c1	COC(=O)c1cc[c]c(C(=O)OCN)c1 + [H]	115.0

## Proton affinity

substituent	molecule	product	proton affinity (kcal/mol)
nitro	C#CC(O)C(=O)OC[N+](=O)[O-]	C#CC(O)C(=[OH+])OC[N+](=O)[O-]	187.2
cyano	C#CC(O)C(=O)OCC#N	C#CC(O)C(=[OH+])OCC#N	188.7
fluoro	C#CC(O)C(=O)OCF	C#CC(O)C(=[OH+])OCF	191.8
chloro	C#CC(O)C(=O)OCCl	C#CC(O)C(=[OH+])OCCl	192.8
bromo	C#CC(O)C(=O)OCBr	C#CC(O)C(=[OH+])OCBr	193.1
hydroxy	C#CC(O)C(=O)OCO	C#CC(O)C(=[OH+])OCO	196.9
carboxy	C#CC(O)C(=O)OCC(=O)O	C#CC(O)C(=[OH+])OCC(=O)O	197.7
formyl	C#CC(O)C(=O)OCC=O	C#CC(O)C(=[OH+])OCC=O	197.8
ethynyl	C#CCOC(=O)C(O)C#C	C#CCOC(=[OH+])C(O)C#C	198.0
acetoxy	C#CC(O)C(=O)OCOC(C)=O	C#CC(O)C(=[OH+])OCOC(C)=O	199.9
methoxycarbonyl	C#CC(O)C(=O)OCC(=O)OC	C#CC(O)C(=[OH+])OCC(=O)OC	200.2
acetyl	C#CC(O)C(=O)OCC(C)=O	C#CC(O)C(=[OH+])OCC(C)=O	201.1
vinyl	C#CC(O)C(=O)OCC=C	C#CC(O)C(=[OH+])OCC=C	201.2
methylthio	C#CC(O)C(=O)OCSC	C#CC(O)C(=[OH+])OCSC	201.2
ethyl	C#CC(O)C(=O)OCCC	C#CC(O)C(=[OH+])OCCC	201.4
methoxy	C#CC(O)C(=O)OCOC	C#CC(O)C(=[OH+])OCOC	201.5
isopropyl	C#CC(O)C(=O)OCC(C)C	C#CC(O)C(=[OH+])OCC(C)C	201.7
hydroxymethyl	C#CC(O)C(=O)OCCO	C#CC(O)C(=[OH+])OCCO	201.9
tert-butyl	C#CC(O)C(=O)OCC(C)(C)C	C#CC(O)C(=[OH+])OCC(C)(C)C	202.4
benzyl	C#CC(O)C(=O)OCCc1ccccc1	C#CC(O)C(=[OH+])OCCc1ccccc1	205.2

substituent	molecule	product	proton affinity (kcal/mol)
cyano	N#Cc1cccc(S(=O)(=O)NCS)c1	N#Cc1cccc(S(=O)(=[OH+])NCS)c1	188.6
trifluoromethyl	O=S(=O)(NCS)c1cccc(C(F)(F)F)c1	O=S(=[OH+])(NCS)c1cccc(C(F)(F)F)c1	191.2
methylsulfonyl	CS(=O)(=O)c1cccc(S(=O)(=O)NCS)c1	CS(=O)(=O)c1cccc(S(=O)(=[OH+])NCS)c1	193.0
formyl	O=Cc1cccc(S(=O)(=O)NCS)c1	O=Cc1cccc(S(=O)(=[OH+])NCS)c1	193.1
acetyl	CC(=O)c1cccc(S(=O)(=O)NCS)c1	CC(=O)c1cccc(S(=O)(=[OH+])NCS)c1	193.1
ethynyl	C#Cc1cccc(S(=O)(=O)NCS)c1	C#Cc1cccc(S(=O)(=[OH+])NCS)c1	194.2
methyl	Cc1cccc(S(=O)(=O)NCS)c1	Cc1cccc(S(=O)(=[OH+])NCS)c1	194.7
methoxycarbonyl	COC(=O)c1cccc(S(=O)(=O)NCS)c1	COC(=O)c1cccc(S(=O)(=[OH+])NCS)c1	194.9
carbamoyl	NC(=O)c1cccc(S(=O)(=O)NCS)c1	NC(=O)c1cccc(S(=O)(=[OH+])NCS)c1	195.1
ethyl	CCc1cccc(S(=O)(=O)NCS)c1	CCc1cccc(S(=O)(=[OH+])NCS)c1	196.1
hydroxy	O=S(=O)(NCS)c1cccc(O)c1	O=S(=[OH+])(NCS)c1cccc(O)c1	196.3
acetoxy	CC(=O)Oc1cccc(S(=O)(=O)NCS)c1	CC(=O)Oc1cccc(S(=O)(=[OH+])NCS)c1	196.4
methylthio	CSc1cccc(S(=O)(=O)NCS)c1	CSc1cccc(S(=O)(=[OH+])NCS)c1	196.6
methoxy	COc1cccc(S(=O)(=O)NCS)c1	COc1cccc(S(=O)(=[OH+])NCS)c1	197.8
H	O=S(=O)(NCS)c1ccccc1	O=S(=[OH+])(NCS)c1ccccc1	198.3
isopropyl	CC(C)c1cccc(S(=O)(=O)NCS)c1	CC(C)c1cccc(S(=O)(=[OH+])NCS)c1	198.5
amino	Nc1cccc(S(=O)(=O)NCS)c1	Nc1cccc(S(=O)(=[OH+])NCS)c1	198.9
aminomethyl	NCc1cccc(S(=O)(=O)NCS)c1	NCc1cccc(S(=O)(=[OH+])NCS)c1	199.2
cyclopropyl	O=S(=O)(NCS)c1cccc(C2CC2)c1	O=S(=[OH+])(NCS)c1cccc(C2CC2)c1	199.5
hydroxymethyl	O=S(=O)(NCS)c1cccc(CO)c1	O=S(=[OH+])(NCS)c1cccc(CO)c1	199.6